Computed enthalpies of isomers (isolated molecules, 298.15 K)

**C10H11N5O6S (±4 kJ/mol)**

{"isomer": "CC(=O)NCS(=O)(=O)c1cn(CC(=O)c2onnc2O)cn1", "delta_h_relative_to_the_lowest_isomer_listed_kj_per_mol": 294}
{"isomer": "COc1nc2c(C(=O)NCC(=O)O)c(S(N)(=O)=O)ncc2[nH]1", "delta_h_relative_to_the_lowest_isomer_listed_kj_per_mol": 0}

**C6H14NO2PS2 (±2 kJ/mol)**

{"isomer": "CP(C)[C@@H]1CCS[C@H]1S(N)(=O)=O", "delta_h_relative_to_the_lowest_isomer_listed_kj_per_mol": 1}
{"isomer": "CP(C)[C@@H]1C[C@@H](S(N)(=O)=O)CS1", "delta_h_relative_to_the_lowest_isomer_listed_kj_per_mol": 0}

**C5H14Si (±1.2 kJ/mol)**

{"isomer": "CCC(C)(C)[SiH3]", "delta_h_relative_to_the_lowest_isomer_listed_kj_per_mol": 127}
{"isomer": "CC(C)(C)C[SiH3]", "delta_h_relative_to_the_lowest_isomer_listed_kj_per_mol": 111}
{"isomer": "C[SiH2]C(C)(C)C", "delta_h_relative_to_the_lowest_isomer_listed_kj_per_mol": 82}
{"isomer": "CC[Si](C)(C)C", "delta_h_relative_to_the_lowest_isomer_listed_kj_per_mol": 0}

**C13H9NO (±1 kJ/mol)**

{"isomer": "N#Cc1ccc(/C=C\\c2ccco2)cc1", "delta_h_relative_to_the_lowest_isomer_listed_kj_per_mol": 17}
{"isomer": "N#Cc1ccc(/C=C/c2ccco2)cc1", "delta_h_relative_to_the_lowest_isomer_listed_kj_per_mol": 0}

**C8H8FNO (±0.9 kJ/mol)**

{"isomer": "FC[C@@H]1O[C@@H]1c1ccncc1", "delta_h_relative_to_the_lowest_isomer_listed_kj_per_mol": 3}
{"isomer": "FC[C@@H]1O[C@H]1c1ccncc1", "delta_h_relative_to_the_lowest_isomer_listed_kj_per_mol": 0}

**C7H12F3NS (±2 kJ/mol)**

{"isomer": "CSN1CCC(C(F)(F)F)CC1", "delta_h_relative_to_the_lowest_isomer_listed_kj_per_mol": 46}
{"isomer": "CSC1CCN(C(F)(F)F)CC1", "delta_h_relative_to_the_lowest_isomer_listed_kj_per_mol": 3}
{"isomer": "CS[C@@H]1CCC[C@H](C(F)(F)F)N1", "delta_h_relative_to_the_lowest_isomer_listed_kj_per_mol": 0}

**C8H15NO2Si (±0.9 kJ/mol)**

{"isomer": "C[Si](C)(C)/C=C\\C(=O)CC(N)=O", "delta_h_relative_to_the_lowest_isomer_listed_kj_per_mol": 6}
{"isomer": "C[Si](C)(C)/C=C/C(=O)CC(N)=O", "delta_h_relative_to_the_lowest_isomer_listed_kj_per_mol": 0}

**C9H13NO (±2 kJ/mol)**

{"isomer": "C#CC[C@@H](C=C)O/C=C/CN", "delta_h_relative_to_the_lowest_isomer_listed_kj_per_mol": 361}
{"isomer": "C#CC/N=C(\\CC1CC1)OC", "delta_h_relative_to_the_lowest_isomer_listed_kj_per_mol": 348}
{"isomer": "C=CC/C(=N\\CC#CC)OC", "delta_h_relative_to_the_lowest_isomer_listed_kj_per_mol": 305}
{"isomer": "CC(C)c1cc(C2CC2)no1", "delta_h_relative_to_the_lowest_isomer_listed_kj_per_mol": 216}
{"isomer": "NC(=O)/C(=C/C1CC1)C1CC1", "delta_h_relative_to_the_lowest_isomer_listed_kj_per_mol": 177}
{"isomer": "N[C@@H](CC1CC1)c1ccco1", "delta_h_relative_to_the_lowest_isomer_listed_kj_per_mol": 173}
{"isomer": "CC(=O)C[C@@H](C#N)CC1CC1", "delta_h_relative_to_the_lowest_isomer_listed_kj_per_mol": 120}
{"isomer": "Cc1ccc(O)cc1N(C)C", "delta_h_relative_to_the_lowest_isomer_listed_kj_per_mol": 61}
{"isomer": "Cc1ccc(COCN)cc1", "delta_h_relative_to_the_lowest_isomer_listed_kj_per_mol": 55}
{"isomer": "N[C@@H](CO)Cc1ccccc1", "delta_h_relative_to_the_lowest_isomer_listed_kj_per_mol": 28}
{"isomer": "Nc1cccc(CCCO)c1", "delta_h_relative_to_the_lowest_isomer_listed_kj_per_mol": 19}
{"isomer": "C[C@@H](O)Cc1ccc(N)cc1", "delta_h_relative_to_the_lowest_isomer_listed_kj_per_mol": 0}